## Bonds broken and formed, calculated (isolated molecules, 298.15 K, bond dissociation enthalpies in kJ/mol, from a machine-learned potential, ±2 kJ/mol)

O=CCc1cnc[nH]1 + OO (hydrogen peroxide) -> O=C(O)Cc1cnc[nH]1 + O (water): ΔH -371.3 kJ/mol
  broken: C-H in O=CCc1cnc[nH]1 376.9, O-O in OO (hydrogen peroxide) 209.5
  formed: C-O in O=C(O)Cc1cnc[nH]1 461.3, H-O in O (water) 496.4

O=CCc1nnc[nH]1 + BrBr (bromine) -> O=CCBr + Brc1nnc[nH]1: ΔH 26.3 kJ/mol
  broken: C-C in O=CCc1nnc[nH]1 443.1, Br-Br in BrBr (bromine) 192.5
  formed: C-Br in O=CCBr 256.4, C-Br in Brc1nnc[nH]1 352.9

O=CN(O)c1cnon1 + C (methane) -> CC=O (acetaldehyde) + ONc1cnon1: ΔH 50.2 kJ/mol
  broken: C-N in O=CN(O)c1cnon1 295.0, C-H in C (methane) 438.0
  formed: C-C in CC=O (acetaldehyde) 353.0, N-H in ONc1cnon1 329.8

O=CN(O)c1nccs1 + S (hydrogen sulfide) -> Sc1nccs1 + O=CNO: ΔH 19.1 kJ/mol
  broken: C-N in O=CN(O)c1nccs1 360.7, S-H in S (hydrogen sulfide) 380.5
  formed: C-S in Sc1nccs1 362.8, N-H in O=CNO 359.3

O=CN1CCCNC1 + C (methane) -> CC=O (acetaldehyde) + C1CNCNC1: ΔH 82.7 kJ/mol
  broken: C-N in O=CN1CCCNC1 398.3, C-H in C (methane) 438.0
  formed: C-C in CC=O (acetaldehyde) 353.0, N-H in C1CNCNC1 400.6

O=CN1CCSC1 + OO (hydrogen peroxide) -> O=C(O)N1CCSC1 + O (water): ΔH -347.5 kJ/mol
  broken: C-H in O=CN1CCSC1 394.2, O-O in OO (hydrogen peroxide) 209.5
  formed: C-O in O=C(O)N1CCSC1 454.8, H-O in O (water) 496.4

O=CNCc1cnns1 + OO (hydrogen peroxide) -> Oc1cnns1 + O=CNCO: ΔH -215.9 kJ/mol
  broken: C-C in O=CNCc1cnns1 424.6, O-O in OO (hydrogen peroxide) 209.5
  formed: C-O in Oc1cnns1 463.5, C-O in O=CNCO 386.5

O=COC1CCCC1 + C (methane) -> CC1CCC(OC=O)C1 + [H][H] (hydrogen): ΔH 43.6 kJ/mol
  broken: C-H in O=COC1CCCC1 404.1, C-H in C (methane) 438.0
  formed: C-C in CC1CCC(OC=O)C1 363.1, H-H in [H][H] (hydrogen) 435.4

O=COc1c[nH]cn1 + BrBr (bromine) -> O=COc1c[nH]c(Br)n1 + Br (hydrogen bromide): ΔH -31.6 kJ/mol
  broken: C-H in O=COc1c[nH]cn1 492.7, Br-Br in BrBr (bromine) 192.5
  formed: C-Br in O=COc1c[nH]c(Br)n1 352.1, H-Br in Br (hydrogen bromide) 364.7